Computed geometry (isolated molecules, Å, at the energy minimum)

28
C10H16O2
C -1.484 -0.269 -4.454
H 2.167 0.634 2.208
C -0.069 -0.156 -3.943
H -0.258 -2.216 2.291
H -0.686 -1.236 3.695
H 0.482 -1.164 0.213
H 1.208 1.601 -2.282
C -0.514 1.216 2.524
H 1.564 -0.189 3.652
H -0.548 1.237 3.614
C 0.685 0.801 -1.770
H -1.720 -1.223 2.264
H -0.514 -0.917 -1.932
C 1.559 -0.195 2.561
O 1.432 1.768 0.209
C -0.684 -1.262 2.605
O -2.450 -0.416 -3.748
C 0.124 -0.088 2.048
H 0.048 2.080 2.179
H -0.973 -0.203 0.196
H 2.018 -1.129 2.231
C 0.072 -0.196 0.520
H 0.473 -1.017 -4.353
H -1.591 -0.221 -5.552
H -1.540 1.299 2.158
H 0.392 0.728 -4.388
C 0.786 0.867 -0.290
C 0.018 -0.132 -2.454
SMILES: CC(C)(C)CC(=O)/C=C/CC=O

28
C10H16O2
H 0.131 0.121 1.613
H -2.490 -2.470 0.864
C -0.765 -1.139 -0.772
H -2.615 0.896 -0.800
H 3.709 -0.493 0.184
C 3.066 1.263 -0.990
H -3.402 -1.473 -0.277
O 0.478 0.582 -1.845
H 1.708 -1.745 0.125
C 1.741 -0.799 -0.398
H -1.394 -1.107 -1.662
C -0.719 -0.557 1.694
H -0.347 -1.558 1.922
H 4.102 1.595 -0.880
H -1.165 1.536 -0.023
C -2.785 -1.447 0.623
H -3.398 -1.069 1.442
H -2.620 1.248 0.933
H -1.327 -0.227 2.538
C 0.495 -0.368 -1.080
O 1.515 2.248 0.584
C -1.561 -0.557 0.420
H -0.518 -2.180 -0.553
H 2.254 3.314 -0.946
C 2.200 2.356 -0.401
C -2.014 0.867 0.110
C 2.873 -0.083 -0.367
H 2.848 1.243 -2.058
SMILES: CC(C)(C)CC(=O)/C=C\CC=O

24
C8H12O2S2
C 0.915 -1.174 1.703
H 1.244 3.875 -0.907
H 0.512 -3.930 1.380
H 1.191 1.795 -2.153
H 1.876 -1.075 2.191
H -0.421 -0.745 0.159
H 0.058 4.141 0.472
H -2.237 1.069 -1.637
C -1.686 0.355 -2.232
H -2.259 -0.343 -2.824
C 0.314 3.595 -0.426
C 0.529 1.253 -1.474
O -1.543 -2.086 1.707
C 0.423 -3.687 2.437
C 0.585 -0.602 0.544
S 1.701 0.305 -0.437
H 1.399 -3.665 2.920
H -0.230 -4.394 2.943
H 0.164 -0.388 -2.879
S -0.345 -2.067 2.576
C -0.355 0.336 -2.262
H -0.847 1.828 0.145
C -0.208 2.249 -0.625
O -0.780 3.357 -1.322
SMILES: C=C[C@H](S/C=C/[S@](C)=O)[C@H]1CO1

24
C8H12O2S2
H 2.742 -1.476 -0.048
H -2.159 -0.591 0.718
S 0.940 0.747 -0.948
S 1.727 -2.312 2.038
H 4.060 -1.896 2.323
C -2.318 -0.770 -0.338
O 0.539 -1.823 2.777
C 3.172 -1.715 2.926
O -3.076 0.242 -1.012
C 0.961 -0.359 0.394
C 1.912 -1.268 0.614
C -0.814 1.254 -0.902
C -0.939 2.466 -1.779
C -1.795 2.581 -2.792
H -2.565 -1.786 -0.614
H 3.228 -2.276 3.856
H -2.486 1.791 -3.050
H -1.041 1.527 0.131
H 3.036 -0.654 3.120
H -1.483 -0.288 -2.310
H 0.162 -0.276 1.124
H -1.836 3.488 -3.376
C -1.689 0.108 -1.321
H -0.275 3.287 -1.535
SMILES: C=C[C@H](S/C=C/[S@@](C)=O)[C@H]1CO1

14
C3H7NO3
H -1.824 -1.231 -0.571
N -0.316 0.124 -0.168
H -2.215 0.474 -0.888
O 1.327 1.620 0.216
C 0.062 1.444 -0.205
O -0.680 2.349 -0.506
H 1.734 -2.103 0.911
O 0.730 -0.804 -0.242
C 0.965 -1.349 1.050
H 1.458 2.575 0.205
H 1.318 -0.577 1.732
H -1.167 -0.422 -2.012
H 0.057 -1.808 1.443
C -1.450 -0.291 -0.967
SMILES: CON(C)C(=O)O

18
C4H5F3N2O4
C 0.426 0.767 -1.169
H -2.453 -0.971 0.963
F 2.124 -0.724 -0.432
C 1.846 0.561 -0.632
F 2.728 1.033 -1.523
O -1.494 -2.330 2.912
H 0.011 2.678 -0.645
C -1.597 -1.598 0.739
O -0.768 -1.057 -0.238
H 0.350 0.137 -2.055
N 0.122 2.136 -1.492
N -0.857 -1.756 2.046
H 0.857 2.546 -2.051
H -1.881 -2.595 0.429
O 0.268 -1.314 2.137
O -1.142 0.986 0.643
F 2.042 1.216 0.511
C -0.580 0.285 -0.143
SMILES: N[C@H](C(=O)OC[N+](=O)[O-])C(F)(F)F